Calculated positions (Å), molecules relaxed and distorted. Atoms in the order of the SMILES, hydrogens last

CC(=O)NC(=O)C(=O)CC#N

2.720 eV higher:
atom x y z
C1 0.430 0.837 -2.819
C2 -0.094 1.713 -1.666
O3 -0.436 2.891 -1.896
N4 -0.342 1.233 -0.422
C5 0.049 -0.084 0.017
O6 0.581 -1.042 -0.814
C7 -0.255 -0.346 1.566
O8 -0.698 0.578 2.166
C9 0.054 -1.647 1.991
C10 -0.306 -1.941 3.405
N11 -0.505 -1.975 4.591
H12 0.345 1.636 -3.667
H13 1.374 0.602 -2.495
H14 -0.155 0.068 -2.988
H15 -0.554 1.832 0.240
H16 -0.449 -2.420 1.396
H17 1.214 -1.944 1.638

Relaxed:
atom x y z
C1 0.414 0.921 -2.816
C2 -0.134 1.767 -1.711
O3 -0.467 2.919 -1.835
N4 -0.272 1.177 -0.437
C5 0.032 -0.086 -0.034
O6 0.493 -0.988 -0.700
C7 -0.276 -0.305 1.457
O8 -0.740 0.574 2.135
C9 0.058 -1.696 1.950
C10 -0.241 -1.868 3.365
N11 -0.473 -2.018 4.487
H12 0.458 1.532 -3.711
H13 1.400 0.543 -2.555
H14 -0.219 0.052 -2.975
H15 -0.652 1.788 0.275
H16 -0.495 -2.421 1.352
H17 1.112 -1.894 1.755

COc1ccc(CC(=O)C(F)F)cc1

Relaxed:
atom x y z
C1 0.093 -1.152 -4.075
O2 -0.263 -1.815 -2.877
C3 0.024 -1.178 -1.712
C4 -0.359 -1.842 -0.546
C5 -0.106 -1.272 0.690
C6 0.538 -0.038 0.793
C7 0.806 0.594 2.140
C8 -0.085 1.798 2.329
O9 0.164 2.897 1.897
C10 -1.377 1.595 3.119
F11 -2.004 0.466 2.712
F12 -1.047 1.423 4.425
C13 0.910 0.615 -0.375
C14 0.661 0.057 -1.628
H15 -0.424 -0.196 -4.165
H16 -0.213 -1.808 -4.882
H17 1.170 -0.987 -4.129
H18 -0.853 -2.798 -0.632
H19 -0.415 -1.791 1.587
H20 0.630 -0.128 2.936
H21 1.836 0.945 2.200
H22 -2.049 2.444 3.026
H23 1.398 1.579 -0.315
H24 0.965 0.591 -2.514

1.789 eV higher:
atom x y z
C1 0.202 -1.126 -4.036
O2 -0.288 -1.922 -2.831
C3 0.087 -1.126 -1.662
C4 -0.290 -1.797 -0.500
C5 -0.089 -1.216 0.668
C6 0.593 -0.054 0.777
C7 0.853 0.611 2.187
C8 -0.070 1.783 2.346
O9 0.141 2.946 1.951
C10 -1.298 1.590 3.050
F11 -2.001 0.507 2.698
F12 -1.050 1.493 4.394
C13 0.932 0.645 -0.348
C14 0.657 0.100 -1.618
H15 -0.456 -0.236 -4.128
H16 -0.248 -1.850 -4.853
H17 1.213 -0.995 -4.198
H18 -0.864 -2.807 -0.660
H19 -0.410 -1.736 1.535
H20 0.541 -0.070 2.987
H21 1.857 0.906 2.274
H22 -2.074 2.393 2.991
H23 1.393 1.551 -0.227
H24 0.958 0.523 -2.535

O=C(O)[C@H](Br)Cc1ccc(Cl)cc1

2.920 eV higher:
atom x y z
O1 1.678 0.246 2.266
C2 0.862 1.060 1.908
O3 1.178 2.365 1.825
C4 -0.642 0.801 1.840
Br5 -1.280 1.085 3.578
C6 -0.900 -0.530 1.201
C7 -0.439 -0.634 -0.202
C8 -1.323 -0.141 -1.273
C9 -0.839 -0.364 -2.644
C10 0.513 -0.866 -2.810
Cl11 0.907 -0.915 -4.514
C12 1.378 -1.250 -1.684
C13 0.775 -1.237 -0.474
H14 2.113 2.438 1.888
H15 -1.070 1.633 1.081
H16 -0.373 -1.353 1.996
H17 -2.071 -0.657 1.270
H18 -2.292 0.270 -0.964
H19 -1.442 0.260 -3.264
H20 2.201 -1.584 -1.911
H21 1.478 -1.431 0.438

Relaxed:
atom x y z
O1 1.652 0.291 2.275
C2 0.856 1.147 1.997
O3 1.177 2.437 1.818
C4 -0.626 0.913 1.808
Br5 -1.436 1.176 3.566
C6 -0.934 -0.478 1.282
C7 -0.465 -0.613 -0.144
C8 -1.269 -0.159 -1.190
C9 -0.843 -0.236 -2.509
C10 0.406 -0.777 -2.782
Cl11 0.949 -0.876 -4.422
C12 1.225 -1.240 -1.761
C13 0.784 -1.153 -0.445
H14 2.125 2.512 1.986
H15 -1.048 1.693 1.182
H16 -0.442 -1.209 1.924
H17 -2.009 -0.638 1.343
H18 -2.246 0.256 -0.973
H19 -1.468 0.112 -3.318
H20 2.192 -1.659 -1.995
H21 1.421 -1.499 0.356